Calculated conformers (gas phase, atoms numbered as in the SMILES, hydrogens last, machine-learned potential, ±0.004 eV):

CCC(=O)N[C@H]1C[C@H](OC(F)(F)F)C[C@@H]1[C@@H](O)c1cccnn1:

conformer	shape	energy above the lowest (eV)
1	C1-C2-C3-O4 33°; C2-C3-N5-C6 -176°; C3-N5-C6-C7 152°; C7-C8-O9-C10 95°; C8-O9-C10-F11 -56°; hydrogen bond O17-H···O4 1.88 Å	0.000
2	C1-C2-C3-O4 -7°; C2-C3-N5-C6 179°; C3-N5-C6-C7 154°; C7-C8-O9-C10 95°; C8-O9-C10-F11 -176°; hydrogen bond O17-H···O4 1.89 Å	0.010
3	C1-C2-C3-O4 11°; C2-C3-N5-C6 -178°; C3-N5-C6-C7 153°; C7-C8-O9-C10 156°; C8-O9-C10-F11 -64°; hydrogen bond O17-H···O4 1.90 Å	0.016
4	C1-C2-C3-O4 14°; C2-C3-N5-C6 177°; C3-N5-C6-C7 104°; C7-C8-O9-C10 149°; C8-O9-C10-F11 56°; hydrogen bond O17-H···N23 2.20 Å	0.124
5	C1-C2-C3-O4 -41°; C2-C3-N5-C6 180°; C3-N5-C6-C7 168°; C7-C8-O9-C10 152°; C8-O9-C10-F11 176°; hydrogen bond O17-H···O4 1.80 Å	0.131

CCC(=O)N[C@H]1C[C@@H](OC(F)(F)F)C[C@H]1[C@H](O)c1cccnn1:

conformer	shape	energy above the lowest (eV)
1	C1-C2-C3-O4 48°; C2-C3-N5-C6 175°; C3-N5-C6-C7 166°; C7-C8-O9-C10 -92°; C8-O9-C10-F11 -63°; hydrogen bond O17-H···N23 1.95 Å	0.000
2	C1-C2-C3-O4 -18°; C2-C3-N5-C6 171°; C3-N5-C6-C7 164°; C7-C8-O9-C10 -94°; C8-O9-C10-F11 56°; hydrogen bond O17-H···N23 1.94 Å	0.005
3	C1-C2-C3-O4 -57°; C2-C3-N5-C6 175°; C3-N5-C6-C7 162°; C7-C8-O9-C10 -94°; C8-O9-C10-F11 -64°; hydrogen bond O17-H···N23 1.94 Å	0.010
4	C1-C2-C3-O4 -16°; C2-C3-N5-C6 176°; C3-N5-C6-C7 74°; C7-C8-O9-C10 -153°; C8-O9-C10-F11 -56°; hydrogen bond N5-H···O17 2.00 Å; hydrogen bond O17-H···N23 1.93 Å	0.078
5	C1-C2-C3-O4 -53°; C2-C3-N5-C6 176°; C3-N5-C6-C7 -46°; C7-C8-O9-C10 -93°; C8-O9-C10-F11 57°; hydrogen bond O17-H···O4 1.76 Å	0.084

CCC(=O)N[C@H]1CC[C@H]2C[C@@H]3CSCO[C@]23C1:

conformer	shape	energy above the lowest (eV)
1	C1-C2-C3-O4 -43°; C2-C3-N5-C6 177°; C3-N5-C6-C7 165°	0.000
2	C1-C2-C3-O4 -53°; C2-C3-N5-C6 180°; C3-N5-C6-C7 163°	0.003
3	C1-C2-C3-O4 7°; C2-C3-N5-C6 -176°; C3-N5-C6-C7 75°	0.013
4	C1-C2-C3-O4 8°; C2-C3-N5-C6 -179°; C3-N5-C6-C7 75°	0.051
5	C1-C2-C3-O4 1°; C2-C3-N5-C6 -180°; C3-N5-C6-C7 -65°	0.075

CCC(=O)N[C@H]1CC[C@@H]2C[C@H]3CSCO[C@@]23C1:

conformer	shape	energy above the lowest (eV)
1	C1-C2-C3-O4 -47°; C2-C3-N5-C6 180°; C3-N5-C6-C7 73°; hydrogen bond N5-H···O15 2.16 Å	0.000
2	C1-C2-C3-O4 9°; C2-C3-N5-C6 -177°; C3-N5-C6-C7 74°; hydrogen bond N5-H···O15 2.17 Å	0.007
3	C1-C2-C3-O4 0°; C2-C3-N5-C6 -179°; C3-N5-C6-C7 75°; hydrogen bond N5-H···O15 2.19 Å	0.008
4	C1-C2-C3-O4 -17°; C2-C3-N5-C6 -178°; C3-N5-C6-C7 89°; hydrogen bond N5-H···O15 2.29 Å	0.052
5	C1-C2-C3-O4 36°; C2-C3-N5-C6 -176°; C3-N5-C6-C7 73°; hydrogen bond N5-H···O15 2.08 Å	0.060

CCC(=O)N[C@H]1NC[C@](C)(Br)N1:

conformer	shape	energy above the lowest (eV)
1	C1-C2-C3-O4 -28°; C2-C3-N5-C6 177°; C3-N5-C6-N7 -179°	0.000
2	C1-C2-C3-O4 -14°; C2-C3-N5-C6 175°; C3-N5-C6-N7 -177°	0.002
3	C1-C2-C3-O4 -2°; C2-C3-N5-C6 15°; C3-N5-C6-N7 70°	0.157
4	C1-C2-C3-O4 -25°; C2-C3-N5-C6 167°; C3-N5-C6-N7 -64°	0.217

CCC(=O)Nc1ccc(Cl)c(O)c1C(C)C:

conformer	shape	energy above the lowest (eV)
1	C1-C2-C3-O4 2°; C2-C3-N5-C6 171°; C3-N5-C6-C7 -112°; C9-C11-O12-H25 1°; C11-C13-C14-C15 -63°	0.000
2	C1-C2-C3-O4 19°; C2-C3-N5-C6 -178°; C3-N5-C6-C7 28°; C9-C11-O12-H25 0°; C11-C13-C14-C15 -59°	0.005
3	C1-C2-C3-O4 -1°; C2-C3-N5-C6 179°; C3-N5-C6-C7 -2°; C9-C11-O12-H25 0°; C11-C13-C14-C15 116°	0.005
4	C1-C2-C3-O4 16°; C2-C3-N5-C6 -177°; C3-N5-C6-C7 -26°; C9-C11-O12-H25 1°; C11-C13-C14-C15 -67°	0.006
5	C1-C2-C3-O4 -22°; C2-C3-N5-C6 177°; C3-N5-C6-C7 -10°; C9-C11-O12-H25 1°; C11-C13-C14-C15 -112°	0.006